**Reaction energies (calculated, isolated molecules, 298.15 K, ±2 kJ/mol)**

reaction,type,heat of reaction (kJ/mol),Gibbs energy of reaction (kJ/mol)
CPS(C)(=O)=O + chlorine (ClCl) ⇌ CS(=O)(=O)PCCl + hydrogen chloride (Cl),chlorination of a saturated carbon,-104.6,-100.7
CPS(C)=O + chlorine (ClCl) ⇌ CPS(=O)CCl + hydrogen chloride (Cl),chlorination of a saturated carbon,-102.9,-100.0
CPc1ccco1 + nitric acid (O[N+](=O)[O-]) ⇌ CPc1cc([N+](=O)[O-])co1 + water (O),nitration of the aromatic ring with nitric acid,-112.9,-107.2
CS(=O)(=O)CP + chlorine (ClCl) ⇌ CS(=O)(=O)C(P)Cl + hydrogen chloride (Cl),chlorination of a saturated carbon,-99.7,-97.2
CS(=O)(=O)CPCCO ⇌ CS(=O)(=O)CPCC=O + hydrogen ([H][H]),loss of hydrogen from the alcohol,82.8,42.0
CS(=O)(=O)PCCN + methane (C) ⇌ ethylamine (CCN) + CPS(C)(=O)=O,exchange of groups with methane,24.4,9.8